Enthalpies of homolysis, computed (gas phase, 298.15 K, machine-learned potential, ±0.6 kcal/mol):

**NCCCS**

bond: radicals formed | enthalpy of homolysis (kcal/mol)
N-H: [NH]CCCS + [H] | 100.0
C-H: NC[CH]CS + [H] | 98.0
C-H: NCC[CH]S + [H] | 93.7
C-H: N[CH]CCS + [H] | 92.0
S-H: NCCC[S] + [H] | 86.6
C-N: [NH2] + [CH2]CCS | 86.0
C-C: [CH2]CN + [CH2]S | 84.0
C-C: [CH2]N + [CH2]CS | 81.8
C-S: [CH2]CCN + [SH] | 75.3

**CC(=O)N1CC(S(C)(=O)=O)CC1=O**

C-H: [CH2]S(=O)(=O)C1CC(=O)N(C(C)=O)C1 + [H] | 104.6
C-N: C[C]=O + CS(=O)(=O)C1C[N]C(=O)C1 | 99.0
C-H: CC(=O)N1C[C](S(C)(=O)=O)CC1=O + [H] | 98.0
C-H: [CH2]C(=O)N1CC(S(C)(=O)=O)CC1=O + [H] | 97.9
C-H: CC(=O)N1CC(S(C)(=O)=O)[CH]C1=O + [H] | 95.1
C-H: CC(=O)N1[CH]C(S(C)(=O)=O)CC1=O + [H] | 92.8
C-C: [CH3] + CS(=O)(=O)C1CC(=O)N([C]=O)C1 | 91.9
C-S: CC(=O)N1CC([S](=O)=O)CC1=O + [CH3] | 72.4
C-S: CC(=O)N1C[CH]CC1=O + C[S](=O)=O | 68.3

**O=C(O)c1nc(Cc2ccccc2)cs1**

C-H: O=C(O)c1nc(Cc2ccccc2)[c]s1 + [H] | 118.5
C-H: O=C(O)c1nc(Cc2cc[c]cc2)cs1 + [H] | 112.9
C-H: O=C(O)c1nc(Cc2c[c]ccc2)cs1 + [H] | 112.7
C-H: O=C(O)c1nc(Cc2[c]cccc2)cs1 + [H] | 112.5
O-H: [O]C(=O)c1nc(Cc2ccccc2)cs1 + [H] | 111.3
C-O: O=[C]c1nc(Cc2ccccc2)cs1 + [OH] | 109.2
C-C: O=[C]O + [c]1nc(Cc2ccccc2)cs1 | 103.2
C-C: O=C(O)c1n[c]cs1 + [CH2]c1ccccc1 | 94.9
C-C: [CH2]c1csc(C(=O)O)n1 + [c]1ccccc1 | 91.7
C-H: O=C(O)c1nc([CH]c2ccccc2)cs1 + [H] | 83.1

**N#CCC1CC1C=COC(F)(F)F**

C-F: N#CCC1CC1C=CO[C](F)F + [F] | 128.0
C-C: [C]#N + [CH2]C1CC1C=COC(F)(F)F | 118.3
C-C: N#CCC1[CH]C1 + [CH]=COC(F)(F)F | 113.6
C-H: N#CCC1CC1C=[C]OC(F)(F)F + [H] | 112.8
C-H: N#CCC1CC1[C]=COC(F)(F)F + [H] | 110.1
C-O: [CH]=CC1CC1CC#N + [O]C(F)(F)F | 109.5
C-H: N#CCC1[CH]C1C=COC(F)(F)F + [H] | 108.8
C-H: N#CC[C]1CC1C=COC(F)(F)F + [H] | 106.2
C-H: N#CCC1C[C]1C=COC(F)(F)F + [H] | 94.9
C-C: [CH2]C#N + FC(F)(F)OC=CC1[CH]C1 | 91.5
C-H: N#C[CH]C1CC1C=COC(F)(F)F + [H] | 89.0
C-O: N#CCC1CC1C=C[O] + F[C](F)F | 75.2